# Tautomers, computed (gas phase, 298.15 K, ±0.7 kcal/mol)

tautomer A	tautomer B	ΔH (A to B) (kcal/mol)	ΔG (A to B) (kcal/mol)	B at equilibrium (%)
COC(=O)C1=NC=CC(=Cc2ccccc2)N1	COC(=O)c1nccc(Cc2ccccc2)n1	-9.1	-9.1	>99
COC(=O)C1=NC(=Cc2ccccc2)C=CN1	COC(=O)c1nccc(Cc2ccccc2)n1	-9.6	-9.3	>99